# Acidities, calculated (isolated molecules, 298.15 K, ±0.02 eV)

## FC1CC(S)CO1

ion formed,atom,deprotonation enthalpy (eV)
FC1CC([S-])CO1,S,14.879

## O=C(O)c1cncs1

ion formed,atom,deprotonation enthalpy (eV)
O=C([O-])c1cncs1,O,14.422